**Isomers (computed, gas phase, 298.15 K)**

C11H11BO2S (±3 kJ/mol):

isomer: relative enthalpy (kJ/mol)
OB(O)[C@H]1CCc2cc3sccc3cc21: 0.0
Cc1ccc(-c2ccc(B(O)O)s2)cc1: 0.6
OB(O)c1ccc(Cc2ccccc2)s1: 21.0
OB(O)c1cccc(Cc2cccs2)c1: 34.8
OB(O)[C@H](c1ccccc1)c1cccs1: 45.8

C11H16N2O (±3 kJ/mol):

O=C(c1ccn[nH]1)C1CCCCCC1: 0.0
C=Cc1n[nH]c2c1[C@H](CO)[C@@H](CC)C2: 72.9

C11H11F3O (±1 kJ/mol):

FC(F)(F)[C@H]1CO[C@H](c2ccccc2)C1: 0.0
FC(F)(F)[C@H]1CO[C@@H](c2ccccc2)C1: 0.5

C6H10ClF3N2O (±1 kJ/mol):

CN[C@H]1N[C@@H](OC(F)(F)F)C[C@@H]1Cl: 0.0
CN[C@H]1N[C@H](OC(F)(F)F)C[C@H]1Cl: 0.2
CN[C@H]1N[C@H](OC(F)(F)F)C[C@@H]1Cl: 4.6
CN[C@H]1N[C@@H](OC(F)(F)F)C[C@H]1Cl: 7.1

C8H12BNO4 (±1 kJ/mol):

OB(O)C[C@H](O)[C@@H](O)c1ccncc1: 0.0
OB(O)C[C@H](O)[C@H](O)c1ccncc1: 9.2

C4H6BrNO (±0.7 kJ/mol):

CO/N=C/C=C\Br: 0.0
CO/N=C/C=C/Br: 1.2
CO/N=C\C=C/Br: 3.5
CO/N=C\C=C\Br: 4.0

C5H7NO4 (±1.9 kJ/mol):

CC(=O)OCC(=O)C(N)=O: 0.0
CC(=O)O[C@H]1NC(=O)[C@@H]1O: 70.0
O=C/C(=N/O)OC1(O)CC1: 359.9
CC(=O)O[C@H]1C[C@@H]1[N+](=O)[O-]: 381.0
O=C(C[C@H]1CO1)C[N+](=O)[O-]: 463.7

C12H25N5SSi (±1.2 kJ/mol):

CS[C@@H]1[C@@H](N(C)c2nn[nH]n2)CCC[C@H]1[Si](C)(C)C: 0.0
CS[C@H]1[C@H](N(C)c2nn[nH]n2)CCC[C@H]1[Si](C)(C)C: 13.7
CS[C@H]1[C@@H](N(C)c2nn[nH]n2)CCC[C@@H]1[Si](C)(C)C: 25.8
CS[C@H]1[C@@H](N(C)c2nn[nH]n2)CCC[C@H]1[Si](C)(C)C: 34.9